Bond lengths and angles, computed (isolated molecules, atoms numbered as in the SMILES, hydrogens last)

CC(=O)Oc1cncc(C(C)(C)C)c1

bond	length (Å)
C1-C2	1.497
C2=O3	1.198
C2-O4	1.365
O4-C5	1.390
C5:C6	1.381
C6:N7	1.335
N7:C8	1.331
C8:C9	1.401
C9-C10	1.523
C10-C11	1.526
C10-C12	1.533
C10-C13	1.533
C9:C14	1.390
C14:C5	1.386

angle	value (degrees)
C1-C2-O3	126.3
C1-C2-O4	109.9
O3-C2-O4	123.8
C2-O4-C5	117.8
O4-C5-C6	117.5
O4-C5-C14	122.0
C6-C5-C14	120.4
C5-C6-N7	122.0
C6-N7-C8	117.5
N7-C8-C9	124.9
C8-C9-C10	120.1
C8-C9-C14	116.7
C10-C9-C14	123.1
C9-C10-C11	111.7

CC(=O)Oc1cncc(C(C)C)c1

bond	length (Å)
C1-C2	1.497
C2=O3	1.198
C2-O4	1.365
O4-C5	1.389
C5:C6	1.387
C6:N7	1.331
N7:C8	1.335
C8:C9	1.393
C9-C10	1.509
C10-C11	1.527
C10-C12	1.528
C9:C13	1.393
C13:C5	1.382

angle	value (degrees)
C1-C2-O3	126.3
C1-C2-O4	109.8
O3-C2-O4	123.9
C2-O4-C5	118.3
O4-C5-C6	116.9
O4-C5-C13	122.8
C6-C5-C13	120.2
C5-C6-N7	122.4
C6-N7-C8	117.3
N7-C8-C9	124.6
C8-C9-C10	121.0
C8-C9-C13	117.5
C10-C9-C13	121.5
C9-C10-C11	111.5